# Reaction enthalpies from bond strengths (calculated, gas phase, 298.15 K, bond dissociation enthalpies in kJ/mol, ±1.8 kJ/mol)

CC(C)(C)C(Br)CS + Cl → CC(C)(C)C(Cl)(Br)CS + [H][H]: ΔH 82 kJ/mol
  broken: C-H in CC(C)(C)C(Br)CS 398, Cl-H in Cl 431
  formed: C-Cl in CC(C)(C)C(Cl)(Br)CS 312, H-H in [H][H] 435

CC(C)Br + [H][H] → C + CCBr: ΔH -41 kJ/mol
  broken: C-C in CC(C)Br 375, H-H in [H][H] 435
  formed: C-H in C 438, C-H in CCBr 413

CC(C)C(C)Br + S → CS + CCC(C)Br: ΔH 22 kJ/mol
  broken: C-C in CC(C)C(C)Br 354, S-H in S 380
  formed: C-S in CS 311, C-H in CCC(C)Br 401

CCC(Br)C(F)F + [H][H] → CCCC(F)F + Br: ΔH -61 kJ/mol
  broken: C-Br in CCC(Br)C(F)F 293, H-H in [H][H] 435
  formed: C-H in CCCC(F)F 424, Br-H in Br 365